Electron affinities of radicals, computed (isolated molecules, 298.15 K, machine-learned potential, ±0.5 kcal/mol):

radical: anion; electron affinity (kcal/mol)
- CC(=O)[C]1CCN(C#N)CC1: CC(=O)[C-]1CCN(C#N)CC1; 47.5
- [CH2]C(=O)C1CCN(C#N)CC1: [CH2-]C(=O)C1CCN(C#N)CC1; 54.0